Computed enthalpies of homolysis (gas phase, 298.15 K, some bonds left out, from a machine-learned potential, ±0.5 kcal/mol)

CC(C)c1ccnc(N)n1

bond	radicals formed	enthalpy of homolysis (kcal/mol)
C-H	CC(C)c1[c]cnc(N)n1 + [H]	115.5
C-N	CC(C)c1ccn[c]n1 + [NH2]	110.7
C-H	CC(C)c1c[c]nc(N)n1 + [H]	106.4
N-H	CC(C)c1ccnc([NH])n1 + [H]	103.8
C-H	[CH2]C(C)c1ccnc(N)n1 + [H]	102.4
C-C	C[CH]C + Nc1n[c]ccn1	97.9
C-H	C[C](C)c1ccnc(N)n1 + [H]	87.0
C-C	[CH3] + C[CH]c1ccnc(N)n1	78.0

CC(C)c1ccnc(O)n1

bond	radicals formed	enthalpy of homolysis (kcal/mol)
C-O	CC(C)c1ccn[c]n1 + [OH]	117.8
C-H	CC(C)c1[c]cnc(O)n1 + [H]	115.7
C-H	CC(C)c1c[c]nc(O)n1 + [H]	107.2
O-H	CC(C)c1ccnc([O])n1 + [H]	103.7
C-H	[CH2]C(C)c1ccnc(O)n1 + [H]	102.3
C-C	C[CH]C + Oc1n[c]ccn1	98.9
C-H	C[C](C)c1ccnc(O)n1 + [H]	86.9
C-C	[CH3] + C[CH]c1ccnc(O)n1	77.8

CC(C)c1ccnc(S(C)(=O)=O)n1

bond	radicals formed	enthalpy of homolysis (kcal/mol)
C-H	CC(C)c1[c]cnc(S(C)(=O)=O)n1 + [H]	114.6
C-H	CC(C)c1c[c]nc(S(C)(=O)=O)n1 + [H]	108.0
C-H	[CH2]S(=O)(=O)c1nccc(C(C)C)n1 + [H]	105.0
C-H	[CH2]C(C)c1ccnc(S(C)(=O)=O)n1 + [H]	102.6
C-C	C[CH]C + CS(=O)(=O)c1n[c]ccn1	100.8
C-C	[CH3] + C[CH]c1ccnc(S(C)(=O)=O)n1	77.6
C-S	CC(C)c1ccn[c]n1 + C[S](=O)=O	74.3
C-S	CC(C)c1ccnc([S](=O)=O)n1 + [CH3]	74.0

CC(C)c1ccnc(S)n1

bond	radicals formed	enthalpy of homolysis (kcal/mol)
C-H	CC(C)c1[c]cnc(S)n1 + [H]	114.9
C-H	CC(C)c1c[c]nc(S)n1 + [H]	106.9
C-H	[CH2]C(C)c1ccnc(S)n1 + [H]	102.5
C-C	C[CH]C + Sc1n[c]ccn1	98.9
S-H	CC(C)c1ccnc([S])n1 + [H]	89.5
C-S	CC(C)c1ccn[c]n1 + [SH]	87.0
C-H	C[C](C)c1ccnc(S)n1 + [H]	86.6
C-C	[CH3] + C[CH]c1ccnc(S)n1	77.7

CC(C)c1nccc(C(N)=O)n1

bond	radicals formed	enthalpy of homolysis (kcal/mol)
C-H	CC(C)c1nc[c]c(C(N)=O)n1 + [H]	117.0
N-H	CC(C)c1nccc(C([NH])=O)n1 + [H]	116.8
C-H	CC(C)c1n[c]cc(C(N)=O)n1 + [H]	106.8
C-N	CC(C)c1nccc([C]=O)n1 + [NH2]	106.0
C-H	[CH2]C(C)c1nccc(C(N)=O)n1 + [H]	102.6
C-C	C[CH]C + NC(=O)c1ccn[c]n1	101.2
C-C	CC(C)c1n[c]ccn1 + N[C]=O	98.0
C-H	C[C](C)c1nccc(C(N)=O)n1 + [H]	86.1
C-C	[CH3] + C[CH]c1nccc(C(N)=O)n1	77.9

CC(C)c1nccc(Cc2ccccc2)n1

bond	radicals formed	enthalpy of homolysis (kcal/mol)
C-H	CC(C)c1nc[c]c(Cc2ccccc2)n1 + [H]	114.4
C-H	CC(C)c1nccc(Cc2cc[c]cc2)n1 + [H]	113.0
C-H	CC(C)c1nccc(Cc2[c]cccc2)n1 + [H]	112.8
C-H	CC(C)c1nccc(Cc2c[c]ccc2)n1 + [H]	112.7
C-H	CC(C)c1n[c]cc(Cc2ccccc2)n1 + [H]	106.1
C-H	[CH2]C(C)c1nccc(Cc2ccccc2)n1 + [H]	102.4
C-C	C[CH]C + [c]1nccc(Cc2ccccc2)n1	100.5
C-C	[CH2]c1ccnc(C(C)C)n1 + [c]1ccccc1	93.1
C-C	CC(C)c1n[c]ccn1 + [CH2]c1ccccc1	87.1
C-H	C[C](C)c1nccc(Cc2ccccc2)n1 + [H]	86.1
C-H	CC(C)c1nccc([CH]c2ccccc2)n1 + [H]	84.8
C-C	[CH3] + C[CH]c1nccc(Cc2ccccc2)n1	78.2

CC(C)c1nccc(Cl)n1

bond	radicals formed	enthalpy of homolysis (kcal/mol)
C-H	CC(C)c1nc[c]c(Cl)n1 + [H]	115.9
C-H	CC(C)c1n[c]cc(Cl)n1 + [H]	107.1
C-H	[CH2]C(C)c1nccc(Cl)n1 + [H]	102.5
C-C	C[CH]C + Clc1ccn[c]n1	101.7
C-Cl	CC(C)c1n[c]ccn1 + [Cl]	92.0
C-H	C[C](C)c1nccc(Cl)n1 + [H]	85.4
C-C	[CH3] + C[CH]c1nccc(Cl)n1	77.7

CC(C)c1nccc(F)n1

bond	radicals formed	enthalpy of homolysis (kcal/mol)
C-F	CC(C)c1n[c]ccn1 + [F]	125.7
C-H	CC(C)c1nc[c]c(F)n1 + [H]	116.5
C-H	CC(C)c1n[c]cc(F)n1 + [H]	107.5
C-H	[CH2]C(C)c1nccc(F)n1 + [H]	102.5
C-C	C[CH]C + Fc1ccn[c]n1	101.6
C-H	C[C](C)c1nccc(F)n1 + [H]	85.3
C-C	[CH3] + C[CH]c1nccc(F)n1	77.6